Geometry, calculated (isolated molecules, Å, at the energy minimum):

38
C15H22S
H -3.962 2.155 -0.348
H -3.909 2.712 2.050
H -2.354 4.858 1.724
C -3.054 1.916 0.209
H 0.353 1.548 -2.186
C 1.453 -1.340 0.225
C -2.768 4.203 0.963
C 2.397 -4.125 1.816
C 1.177 -3.278 -1.159
H -0.341 1.634 0.782
H 2.272 -4.742 2.705
H 2.687 1.263 -1.391
C -1.829 2.257 -0.641
H -2.044 2.101 -1.699
H 1.766 -0.519 -3.039
C 1.612 -1.128 -2.157
C 0.609 1.756 -1.143
C -2.995 2.783 1.460
C 1.651 -0.534 -0.895
H 2.128 1.187 0.271
H -3.072 0.851 0.442
H 0.373 -4.385 1.125
H 1.479 -0.887 1.210
C 1.214 -2.709 0.113
H 3.088 -3.317 2.052
C 1.853 0.951 -0.759
H -3.693 4.638 0.586
C 1.377 -2.490 -2.288
H 0.605 -2.973 2.139
H 0.840 2.822 -1.077
C -0.594 1.448 -0.266
H -2.161 2.476 2.091
S -1.568 4.060 -0.402
H 1.350 -2.941 -3.271
H 2.852 -4.735 1.036
H 0.991 -4.339 -1.264
C 1.057 -3.563 1.341
H -0.844 0.387 -0.355

Structure: CCc1cccc(CCC[C@H]2CCCS2)c1

31
C16H13NS
H -4.007 -1.994 4.469
H 5.196 -0.784 -3.853
C 3.058 -0.612 -3.955
C -3.733 -1.168 3.828
H -0.046 1.258 -2.204
H 2.975 -1.173 -4.876
S -0.093 -1.723 1.206
H -4.656 2.000 3.064
H 1.664 -1.499 -0.493
C -4.458 0.018 3.867
H 3.332 1.402 -0.676
C -1.153 -0.351 1.206
N -0.843 0.558 0.323
C -3.020 0.951 2.171
C -2.288 -0.239 2.129
H 0.938 2.099 -1.027
C 0.757 1.121 -1.477
C 1.913 -0.108 -3.346
C 4.401 0.334 -2.200
C 3.255 0.838 -1.597
H 0.943 -0.282 -3.794
C 4.305 -0.394 -3.382
H 5.368 0.511 -1.751
C 0.265 0.194 -0.404
H -5.297 0.118 4.540
C 0.805 -1.012 -0.065
C 1.998 0.621 -2.162
C -4.098 1.075 3.036
H -2.100 -2.226 2.936
H -2.728 1.762 1.521
C -2.654 -1.297 2.964

Structure: c1ccc(Cc2csc(-c3ccccc3)n2)cc1

17
C4H8N2O2S
H -1.907 -2.393 0.819
H -2.376 -0.746 1.335
C -0.087 1.499 -1.288
N 1.788 -0.592 0.116
H -0.011 2.134 0.825
H -0.418 2.463 -1.647
O -0.302 -1.571 -1.415
H -0.651 -1.245 1.361
H 1.195 -1.086 -0.542
S -1.436 -0.807 -0.842
O 2.080 1.140 1.540
C -1.609 -1.349 0.856
H 0.499 0.900 -1.974
N -1.031 0.780 -0.446
C 1.435 0.584 0.667
H 2.625 -1.018 0.472
C 0.207 1.308 0.163

Structure: C[S@](=O)[N@]1C[C@@H]1C(N)=O

17
C4H8N2O2S
O 0.834 1.675 2.814
C 1.010 0.093 1.105
C -1.114 -2.007 -1.526
H -2.049 -2.018 -2.080
H -0.788 2.922 1.445
S -1.241 -0.676 -0.343
C 1.399 -0.026 -0.329
H -0.280 -1.786 -2.189
H 1.627 -0.399 1.841
O -1.358 0.544 -1.181
H -0.962 -2.943 -0.996
H -0.822 1.801 0.109
H 2.313 -0.536 -0.596
N 0.345 -0.877 0.219
N -0.427 2.104 0.989
H 1.074 0.770 -0.988
C 0.439 1.359 1.705

Structure: C[S@](=O)[N@@]1C[C@H]1C(N)=O

17
C4H8N2O2S
C -0.528 0.966 -0.597
C 0.893 0.803 -0.195
H 1.437 -3.408 -0.444
C -1.444 1.871 0.171
N -0.082 -0.261 0.073
N -1.624 1.529 1.470
O -1.929 2.854 -0.352
H 1.257 1.305 0.689
H 0.770 -2.662 1.039
H -1.343 0.615 1.777
H 2.089 -1.849 0.129
S 0.003 -1.626 -0.963
H -0.727 0.920 -1.660
O 0.711 -1.276 -2.205
H 1.594 0.627 -1.001
H -2.276 2.066 2.010
C 1.201 -2.474 0.059

Structure: C[S@](=O)[N@@]1C[C@@H]1C(N)=O

22
C5H13O2PSi
C 0.927 1.815 1.063
Si 1.077 -2.683 -1.305
H 1.672 -0.381 -0.569
H 1.036 2.803 1.510
C -0.449 -0.436 -0.515
P -0.437 0.954 1.945
O -1.342 0.025 -1.205
H 1.144 -3.306 0.033
H 0.182 -1.314 1.336
H -0.074 -3.221 -2.050
C -0.578 -0.630 0.961
C -1.858 1.892 1.270
H 1.868 1.285 1.211
H 0.743 1.939 -0.005
H -1.562 -1.037 1.193
H -1.865 1.919 0.182
O 0.909 -0.290 -2.487
H -1.806 2.908 1.662
C 0.855 -0.798 -1.168
H 2.332 -2.933 -2.030
H -2.788 1.444 1.619
H 0.015 0.048 -2.652

Structure: CP(C)CC(=O)[C@H](O)[SiH3]